## Calculated enthalpies of isomers (gas phase, 298.15 K, ±0.3 kcal/mol)

### C12H19BrN2O3S

isomer	ΔH relative to the lowest isomer listed (kcal/mol)
CCOCSC[C@]1(C)C[C@]1(Br)[C@@H](C)c1onnc1O	0.0
CCOCSC[C@]1(C)C[C@@]1(Br)[C@H](C)c1onnc1O	2.0
CCOCSC[C@]1(C)C[C@]1(Br)[C@H](C)c1onnc1O	2.4
CCOCSC[C@]1(C)C[C@@]1(Br)[C@@H](C)c1onnc1O	2.5

### C13H22N4

isomer	ΔH relative to the lowest isomer listed (kcal/mol)
c1cn(CN[C@H]2CC[C@@H]3CCCCC[C@@H]32)nn1	0.0
c1cn(CN[C@H]2CC[C@H]3CCCCC[C@@H]32)nn1	0.8
c1cn(CN[C@H]2CC[C@H]3CCCCC[C@H]32)nn1	1.8
c1cn(CN[C@H]2CC[C@@H]3CCCCC[C@H]32)nn1	2.9

### C7H13NO3

isomer	ΔH relative to the lowest isomer listed (kcal/mol)
CC(=O)NC[C@H](C)CC(=O)O	0.0
CC(=O)OC[C@H](C)CC(N)=O	3.2